Effects of one substituent (calculated, gas phase, 298.15 K, ±0.6 kcal/mol)

Addition of methanol to the carbonyl group with CO

{"substituent": "4-methylphenyl", "molecule": "Cc1ccc(C(C=O)CB(O)O)cc1", "product": "COC(O)C(CB(O)O)c1ccc(C)cc1", "reaction_enthalpy_kcal_per_mol": -11.2}
{"substituent": "H", "molecule": "O=CCCB(O)O", "product": "COC(O)CCB(O)O", "reaction_enthalpy_kcal_per_mol": -9.5}
{"substituent": "isopropyl", "molecule": "CC(C)C(C=O)CB(O)O", "product": "COC(O)C(CB(O)O)C(C)C", "reaction_enthalpy_kcal_per_mol": -9.9}
{"substituent": "carboxy", "molecule": "O=CC(CB(O)O)C(=O)O", "product": "COC(O)C(CB(O)O)C(=O)O", "reaction_enthalpy_kcal_per_mol": -13.9}
{"substituent": "cyanomethyl", "molecule": "N#CCC(C=O)CB(O)O", "product": "COC(O)C(CC#N)CB(O)O", "reaction_enthalpy_kcal_per_mol": -13.5}
{"substituent": "methylsulfonyl", "molecule": "CS(=O)(=O)C(C=O)CB(O)O", "product": "COC(O)C(CB(O)O)S(C)(=O)=O", "reaction_enthalpy_kcal_per_mol": -13.4}

Deprotonation enthalpy

{"substituent": "acetyl", "molecule": "COC(=O)C(C)(C)CC(C)=O", "product": "COC(=O)C(C)(C)[CH-]C(C)=O", "deprotonation_enthalpy_kcal_per_mol": 361.5}
{"substituent": "carboxy", "molecule": "COC(=O)C(C)(C)CC(=O)O", "product": "COC(=O)C(C)(C)[CH-]C(=O)O", "deprotonation_enthalpy_kcal_per_mol": 363.5}
{"substituent": "methylsulfonyl", "molecule": "COC(=O)C(C)(C)CS(C)(=O)=O", "product": "COC(=O)C(C)(C)[CH-]S(C)(=O)=O", "deprotonation_enthalpy_kcal_per_mol": 362.9}
{"substituent": "nitro", "molecule": "COC(=O)C(C)(C)C[N+](=O)[O-]", "product": "COC(=O)C(C)(C)[CH-][N+](=O)[O-]", "deprotonation_enthalpy_kcal_per_mol": 350.0}
{"substituent": "methoxycarbonyl", "molecule": "COC(=O)CC(C)(C)C(=O)OC", "product": "COC(=O)[CH-]C(C)(C)C(=O)OC", "deprotonation_enthalpy_kcal_per_mol": 366.4}
{"substituent": "carbamoyl", "molecule": "COC(=O)C(C)(C)CC(N)=O", "product": "COC(=O)C(C)(C)[CH-]C(N)=O", "deprotonation_enthalpy_kcal_per_mol": 370.0}
{"substituent": "formyl", "molecule": "COC(=O)C(C)(C)CC=O", "product": "COC(=O)C(C)(C)[CH-]C=O", "deprotonation_enthalpy_kcal_per_mol": 358.0}
{"substituent": "cyano", "molecule": "COC(=O)C(C)(C)CC#N", "product": "COC(=O)C(C)(C)[CH-]C#N", "deprotonation_enthalpy_kcal_per_mol": 366.2}